Geometry and vibrations, computed (isolated molecules, Å, at the energy minimum)

**CC=C=CCC, C6H10**

16
C6H10
H 0.4874 -0.2587 -2.8269
C -0.6676 -0.2802 2.5798
H -1.0762 -0.9857 3.3034
H 1.8432 0.6282 -0.9077
H -1.4808 0.3296 2.1941
C -0.5870 -0.7609 -1.0669
C -0.2784 -0.8885 0.1994
C 0.0108 0.2651 -1.9944
H 0.8510 -1.6641 1.7357
H 0.0282 0.3677 3.1134
H -0.8024 0.8468 -2.4351
C 1.0100 1.1922 -1.3248
H -1.3207 -1.4393 -1.4897
H 0.5431 1.7409 -0.5076
C 0.0327 -1.0049 1.4656
H 1.4070 1.9120 -2.0384

Harmonic vibrations (cm^-1): 81, 106, 155, 194, 229, 301, 363, 538, 625, 684, 802, 836, 896, 918, 1027, 1060, 1095, 1104, 1112, 1161, 1294, 1308, 1369, 1410, 1417, 1453, 1492, 1494, 1502, 1509, 1512, 2026, 3027, 3037, 3043, 3057, 3100, 3118, 3123, 3129, 3138, 3144
Zero-point energy: 370.8 kJ/mol
Entropy at 298.15 K (vibrations below 60 cm^-1 counted as 60): 356.6 J/(mol K)
Rotational constants (GHz): 7.210, 1.824, 1.598

**CC(=O)CC(O)(O)F, C4H7FO3**

15
C4H7FO3
O -1.2939 -1.5481 0.9953
H 2.3795 1.3630 -0.3004
O -1.2530 -2.0033 -1.1880
H 0.2969 0.0439 -1.4631
O 0.0249 0.7142 1.6707
C 1.4886 1.8023 0.1481
H -1.0533 -0.8486 1.6240
C -1.0987 -1.0246 -0.2512
C 0.2467 -0.3572 -0.4527
F -2.0646 -0.0410 -0.4651
H 1.0124 2.4174 -0.6169
H -1.9967 -2.5466 -0.9080
H 1.7547 2.4181 1.0010
H 1.0255 -1.1165 -0.3596
C 0.5309 0.7269 0.5658

Harmonic vibrations (cm^-1): 52, 106, 149, 202, 305, 326, 346, 374, 479, 526, 547, 567, 646, 689, 815, 857, 885, 982, 995, 1103, 1120, 1180, 1222, 1257, 1368, 1396, 1410, 1451, 1472, 1485, 1516, 1765, 3044, 3068, 3114, 3128, 3168, 3653, 3811
Zero-point energy: 302.5 kJ/mol
Entropy at 298.15 K (vibrations below 60 cm^-1 counted as 60): 377.5 J/(mol K)
Rotational constants (GHz): 3.823, 1.388, 1.268

**CC(=O)[C@@H]1C=C[C@@H](C2CC2)C=C1, C11H14O**

26
C11H14O
C -1.1243 0.2094 -0.6421
H -1.2210 1.8613 -1.9302
H -2.0734 -0.1865 -0.9841
H -1.8414 -0.0996 2.0548
C -0.6586 1.3454 -1.1619
O 1.8531 2.8631 -2.6169
C 1.6128 1.8835 -1.9480
C -2.2569 -2.1597 1.3723
H -3.2659 -2.1337 1.7530
H 2.0709 1.8048 0.9305
H -0.2470 -2.7456 2.1180
H 2.6607 0.5521 -3.2401
C 0.6493 1.9659 -0.7557
C -0.4284 -0.5659 0.4385
C -1.1247 -2.1659 2.3660
C 0.7496 0.1825 0.9896
H 1.2130 -0.2348 1.8761
H -2.1266 -2.7346 0.4665
H -0.0677 -1.5126 0.0104
C -1.3964 -0.9422 1.5412
H 0.5087 3.0350 -0.5850
C 2.2167 0.5369 -2.2500
H 1.4628 -0.2462 -2.1779
C 1.2220 1.3148 0.4685
H 2.9849 0.3152 -1.5091
H -1.3723 -2.1424 3.4157

Harmonic vibrations (cm^-1): 28, 41, 86, 117, 123, 143, 214, 267, 296, 386, 418, 434, 472, 539, 576, 599, 638, 694, 756, 781, 829, 834, 882, 896, 922, 939, 966, 991, 1000, 1003, 1016, 1029, 1049, 1062, 1076, 1121, 1141, 1168, 1185, 1202, 1215, 1223, 1227, 1276, 1286, 1337, 1361, 1392, 1402, 1410, 1441, 1469, 1474, 1482, 1516, 1678, 1722, 1769, 2961, 3049, 3056, 3120, 3140, 3144, 3151, 3155, 3158, 3165, 3172, 3178, 3227, 3240
Zero-point energy: 583.3 kJ/mol
Entropy at 298.15 K (vibrations below 60 cm^-1 counted as 60): 448.0 J/(mol K)
Rotational constants (GHz): 2.559, 0.475, 0.458

**CCO[C@H](C)[P@](C)[C@H]1Cc2c[nH]cc2CC[C@H]1NC, C15H27N2OP**

46
C15H27N2OP
N 2.3222 -0.7941 -1.6271
C 0.5784 -0.0729 0.7360
H 0.5659 3.6817 3.3921
H -0.2977 -2.6875 0.6494
H -0.5408 1.4530 3.0498
C 2.7821 1.9888 -0.2661
O -2.3840 -1.1900 0.6916
H 3.9305 -1.6991 -2.5955
C 0.2012 0.0271 -0.7505
H 2.6938 1.8504 -2.4052
H 0.9050 -3.0341 -0.6229
C 3.3226 -0.8004 -2.6829
H 1.2284 2.4669 -1.6724
C -2.3937 -1.1738 -0.7345
C 1.3799 0.3207 -1.6971
H 2.8151 -0.8324 -3.6466
H 2.3918 4.1816 1.7444
P -0.6996 -1.4507 -1.4525
H -0.2509 -0.5241 1.2772
C -0.1485 -2.8597 -0.4143
H -3.0823 0.7207 1.0084
H 1.4235 -0.7577 0.8515
C 0.8912 1.2527 1.3533
H -4.0060 0.1649 3.2506
H 0.9644 0.2809 -2.7094
H -4.3770 -2.0311 -0.8519
H -4.3354 -0.5220 0.8704
N 0.8326 3.0462 2.6660
H -3.0696 -3.2066 -0.9880
C 0.2609 1.8226 2.4340
H -2.3083 -0.3248 3.1510
H 3.4863 1.1701 -0.0816
C 1.8189 3.2707 1.7420
H -0.7075 -3.7472 -0.7095
H -0.5141 0.8516 -0.8574
C -3.3081 -0.5146 2.7631
C -3.3354 -0.3148 1.2670
H -3.4469 -2.1451 -2.3520
C 1.8843 2.1772 0.9127
H 3.3928 2.8837 -0.3961
H -3.5823 -1.5374 3.0141
H 2.7827 -0.7999 -0.7263
H 3.9930 0.0668 -2.6817
C -3.3829 -2.2009 -1.2662
C 2.0144 1.7160 -1.5601
H -2.6905 -0.1734 -1.0765

Harmonic vibrations (cm^-1): 21, 32, 48, 66, 68, 77, 90, 134, 146, 158, 166, 184, 196, 217, 223, 237, 246, 249, 262, 287, 307, 323, 338, 375, 396, 414, 428, 445, 457, 491, 540, 612, 628, 638, 678, 686, 709, 722, 736, 748, 786, 821, 822, 851, 858, 889, 902, 906, 915, 926, 945, 954, 992, 1015, 1040, 1071, 1081, 1082, 1112, 1119, 1122, 1133, 1143, 1148, 1158, 1170, 1173, 1188, 1199, 1226, 1249, 1252, 1278, 1288, 1304, 1306, 1312, 1332, 1349, 1352, 1356, 1376, 1396, 1398, 1402, 1406, 1429, 1437, 1456, 1471, 1478, 1480, 1483, 1489, 1490, 1491, 1492, 1503, 1504, 1507, 1514, 1531, 1531, 1569, 1627, 2978, 2985, 2985, 3004, 3005, 3012, 3020, 3028, 3031, 3037, 3043, 3045, 3068, 3069, 3075, 3109, 3110, 3117, 3124, 3124, 3128, 3130, 3146, 3254, 3257, 3526, 3698
Zero-point energy: 1067.5 kJ/mol
Entropy at 298.15 K (vibrations below 60 cm^-1 counted as 60): 631.0 J/(mol K)
Rotational constants (GHz): 0.402, 0.288, 0.185

**CCO[C@H](C)[P@@](C)[C@H]1Cc2c[nH]cc2CC[C@H]1NC, C15H27N2OP**

46
C15H27N2OP
H 2.9839 -0.8546 -3.7760
P 0.2885 0.9877 0.0403
H -1.0252 -2.5125 -3.1330
C -2.8030 3.7199 1.7345
H 1.5834 0.2672 2.7512
C -0.4643 -2.3748 -2.2072
H 3.9104 -1.7597 -2.5727
H 1.3371 3.1212 0.3954
C 1.1617 -0.6662 0.0696
H -4.2591 -1.8890 0.3492
H 0.8503 -2.7004 0.6656
C 0.3222 -1.7473 0.7777
H 2.5509 1.8438 0.6054
C -0.1726 1.1595 1.8516
H 0.0993 -3.3005 -2.0481
C 0.5230 -1.2214 -2.3938
H -3.8525 3.7126 1.4430
H 1.0168 -1.3570 -3.3569
N 2.6556 -0.2043 -1.8049
C -2.2465 -1.7510 0.9729
C -2.8003 -2.1870 -1.1501
H 1.5948 2.0356 2.7106
N -3.2893 -1.9380 0.1058
H -2.7490 1.6237 2.2433
H 0.5640 1.1923 3.8642
H -2.7297 4.0683 2.7631
H 2.0195 2.3036 -1.0229
H -3.4594 -2.3589 -1.9829
H 2.0434 -2.1356 -1.1999
H 4.3592 -0.0952 -2.9976
C -1.0752 -1.8830 0.2651
C -1.4289 -2.1649 -1.0869
C 3.5190 -0.7669 -2.8331
C 1.6984 2.1684 0.0062
H 2.0804 -0.5488 0.6595
H 3.2326 0.0601 -1.0166
H -2.4181 -1.5432 2.0150
C 1.6195 -1.1222 -1.3302
H -0.8640 0.3425 2.0823
H -2.2700 4.4204 1.0944
C 0.9652 1.1594 2.8513
C -2.2140 2.3371 1.6039
H -2.2811 1.9752 0.5735
O -0.8570 2.3987 2.0098
H -0.0142 -0.2731 -2.4403
H 0.2943 -1.5418 1.8485

Harmonic vibrations (cm^-1): 31, 36, 53, 59, 74, 90, 105, 125, 136, 182, 200, 207, 216, 223, 233, 240, 244, 256, 276, 285, 293, 307, 343, 366, 376, 418, 442, 473, 486, 508, 552, 577, 606, 636, 658, 664, 685, 720, 734, 785, 794, 804, 824, 834, 858, 885, 901, 908, 915, 949, 958, 987, 1015, 1029, 1045, 1064, 1083, 1088, 1105, 1114, 1117, 1138, 1140, 1156, 1173, 1180, 1184, 1190, 1213, 1220, 1236, 1250, 1289, 1291, 1305, 1308, 1314, 1325, 1342, 1359, 1367, 1375, 1395, 1402, 1407, 1410, 1432, 1440, 1460, 1471, 1481, 1482, 1484, 1486, 1491, 1492, 1494, 1497, 1508, 1510, 1511, 1528, 1531, 1572, 1630, 2881, 2965, 2977, 2980, 3004, 3006, 3020, 3024, 3035, 3040, 3046, 3047, 3071, 3076, 3085, 3096, 3107, 3112, 3126, 3127, 3131, 3132, 3147, 3251, 3258, 3515, 3700
Zero-point energy: 1068.3 kJ/mol
Entropy at 298.15 K (vibrations below 60 cm^-1 counted as 60): 624.4 J/(mol K)
Rotational constants (GHz): 0.402, 0.296, 0.204